Computed bonds broken and formed (isolated molecules, 298.15 K, bond dissociation enthalpies in kJ/mol, ±2 kJ/mol):

COC(Cc1ccc(N)cc1)OC + methane, C -> Cc1ccc(N)cc1 + COC(C)OC: ΔH 12 kJ/mol
  broken: C-C in COC(Cc1ccc(N)cc1)OC 438, C-H in methane, C 438
  formed: C-C in Cc1ccc(N)cc1 433, C-H in COC(C)OC 431